## Calculated effects of one substituent (gas phase, 298.15 K, ±0.5 kcal/mol)

### Bond dissociation enthalpy

substituent,molecule,product,bond dissociation enthalpy (kcal/mol)
H,O=C(O)CNC1CC1,O=[C]CNC1CC1 + [OH],108.7
ethyl,CCC(NC1CC1)C(=O)O,CCC([C]=O)NC1CC1 + [OH],108.5
difluoromethyl,O=C(O)C(NC1CC1)C(F)F,O=[C]C(NC1CC1)C(F)F + [OH],110.0
4-aminophenyl,Nc1ccc(C(NC2CC2)C(=O)O)cc1,Nc1ccc(C([C]=O)NC2CC2)cc1 + [OH],108.6
carbamoyl,NC(=O)C(NC1CC1)C(=O)O,NC(=O)C([C]=O)NC1CC1 + [OH],114.0
2-furyl,O=C(O)C(NC1CC1)c1ccco1,O=[C]C(NC1CC1)c1ccco1 + [OH],109.1

substituent,molecule,product,bond dissociation enthalpy (kcal/mol)
carboxy,O=C(O)CBS,[CH2]C(=O)O + [BH]S,99.5
isopropyl,CC(C)CBS,[CH2]C(C)C + [BH]S,100.4
isopropenyl,C=C(C)CBS,[CH2]C(=C)C + [BH]S,87.6
methylsulfinyl,CS(=O)CBS,[CH2]S(C)=O + [BH]S,103.3
aminomethyl,NCCBS,[CH2]CN + [BH]S,100.6
cyclopropyl,SBCC1CC1,[BH]S + [CH2]C1CC1,96.8
H,CBS,[CH3] + [BH]S,102.9
4-fluorophenyl,Fc1ccc(CBS)cc1,[CH2]c1ccc(F)cc1 + [BH]S,88.8

### Deprotonation enthalpy

substituent,molecule,product,deprotonation enthalpy (kcal/mol)
diazomethyl,COC(=O)CCCC=[N+]=[N-],COC(=O)[CH-]CCC=[N+]=[N-],364.0
ethynyl,C#CCCCC(=O)OC,C#CCC[CH-]C(=O)OC,367.3
methylsulfonyl,COC(=O)CCCS(C)(=O)=O,COC(=O)[CH-]CCS(C)(=O)=O,357.8
fluoro,COC(=O)CCCF,COC(=O)[CH-]CCF,365.8
trifluoromethyl,COC(=O)CCCC(F)(F)F,COC(=O)[CH-]CCC(F)(F)F,363.3
benzyl,COC(=O)CCCCc1ccccc1,COC(=O)[CH-]CCCc1ccccc1,368.3
aminomethyl,COC(=O)CCCCN,COC(=O)[CH-]CCCN,364.8
nitro,COC(=O)CCC[N+](=O)[O-],COC(=O)[CH-]CC[N+](=O)[O-],358.8
amino,COC(=O)CCCN,COC(=O)[CH-]CCN,368.8
mercapto,COC(=O)CCCS,COC(=O)[CH-]CCS,364.4
carboxy,COC(=O)CCCC(=O)O,COC(=O)[CH-]CCC(=O)O,352.5
acetoxy,COC(=O)CCCOC(C)=O,COC(=O)[CH-]CCOC(C)=O,366.1
cyanomethyl,COC(=O)CCCCC#N,COC(=O)[CH-]CCCC#N,360.0
methylthio,COC(=O)CCCSC,COC(=O)[CH-]CCSC,366.9
hydroxy,COC(=O)CCCO,COC(=O)[CH-]CCO,361.8
propargyl,C#CCCCCC(=O)OC,C#CCCC[CH-]C(=O)OC,368.9
allyl,C=CCCCCC(=O)OC,C=CCCC[CH-]C(=O)OC,370.4
bromo,COC(=O)CCCBr,COC(=O)[CH-]CCBr,361.8
cyano,COC(=O)CCCC#N,COC(=O)[CH-]CCC#N,360.3
H,CCCC(=O)OC,CC[CH-]C(=O)OC,372.5
dimethylamino,COC(=O)CCCN(C)C,COC(=O)[CH-]CCN(C)C,371.4
methoxy,COCCCC(=O)OC,COCC[CH-]C(=O)OC,369.6
vinyl,C=CCCCC(=O)OC,C=CCC[CH-]C(=O)OC,369.6
isopropyl,COC(=O)CCCC(C)C,COC(=O)[CH-]CCC(C)C,371.3
phenyl,COC(=O)CCCc1ccccc1,COC(=O)[CH-]CCc1ccccc1,368.2
acetyl,COC(=O)CCCC(C)=O,COC(=O)[CH-]CCC(C)=O,365.2
formyl,COC(=O)CCCC=O,COC(=O)[CH-]CCC=O,364.6
cyclopropyl,COC(=O)CCCC1CC1,COC(=O)[CH-]CCC1CC1,371.1
tert-butyl,COC(=O)CCCC(C)(C)C,COC(=O)[CH-]CCC(C)(C)C,371.1
acetamido,COC(=O)CCCNC(C)=O,COC(=O)[CH-]CCNC(C)=O,355.8
chloro,COC(=O)CCCCl,COC(=O)[CH-]CCCl,363.2
ethyl,CCCCCC(=O)OC,CCCC[CH-]C(=O)OC,370.7
hydroxymethyl,COC(=O)CCCCO,COC(=O)[CH-]CCCO,360.7
methyl,CCCCC(=O)OC,CCC[CH-]C(=O)OC,371.4